## Bonds broken and formed (computed, isolated molecules, 298.15 K, bond dissociation enthalpies in kcal/mol, machine-learned potential, ±0.5 kcal/mol)

CCc1ccnc(S)c1 + Cl -> CCc1ccnc(Cl)c1 + S: ΔH 4.1 kcal/mol
  broken: C-S in CCc1ccnc(S)c1 85.1, Cl-H in Cl 103.0
  formed: C-Cl in CCc1ccnc(Cl)c1 93.1, S-H in S 90.9

CCc1ccnc(SC)c1 + OO -> O + CSc1cc(C(C)O)ccn1: ΔH -64.3 kcal/mol
  broken: H-C in CCc1ccnc(SC)c1 88.3, O-O in OO 50.1
  formed: H-O in O 118.6, C-O in CSc1cc(C(C)O)ccn1 84.1